Computed geometry (isolated molecules, Å, at the energy minimum)

**COC(=O)[C@@H]1CC[C@@H](NC(C)=O)[C@@H]2CCCC[C@H]21, C14H23NO3**

Rotational constants (GHz): 0.732, 0.237, 0.194

41
COC(=O)[C@@H]1CC[C@@H](NC(C)=O)[C@@H]2CCCC[C@H]21
C 3.269 -4.042 1.345
O 2.867 -2.841 0.677
C 1.748 -2.282 1.170
O 1.126 -2.751 2.090
C 1.402 -0.995 0.464
C 1.774 0.174 1.380
C 1.411 1.502 0.735
C -0.067 1.554 0.370
N -0.371 2.835 -0.241
C -1.425 3.607 0.135
C -1.561 4.919 -0.599
O -2.210 3.275 1.005
C -0.461 0.383 -0.535
C -1.949 0.406 -0.878
C -2.330 -0.750 -1.795
C -1.947 -2.087 -1.174
C -0.467 -2.115 -0.815
C -0.084 -0.958 0.106
H 4.180 -4.359 0.849
H 3.450 -3.847 2.398
H 2.497 -4.801 1.253
H 1.997 -0.939 -0.451
H 2.840 0.144 1.612
H 1.232 0.059 2.322
H 1.646 2.329 1.407
H 2.008 1.641 -0.173
H -0.672 1.512 1.277
H 0.231 3.172 -0.971
H -0.821 5.052 -1.385
H -1.468 5.728 0.122
H -2.558 4.971 -1.030
H 0.111 0.479 -1.471
H -2.208 1.358 -1.340
H -2.522 0.346 0.052
H -1.813 -0.636 -2.753
H -3.400 -0.721 -2.007
H -2.183 -2.907 -1.855
H -2.537 -2.246 -0.268
H 0.132 -2.047 -1.731
H -0.216 -3.064 -0.338
H -0.650 -1.060 1.040

**COC(=O)[C@@H]1CC[C@@H](NC(C)=O)[C@H]2CCCC[C@@H]21, C14H23NO3**

Rotational constants (GHz): 0.786, 0.250, 0.212

41
COC(=O)[C@@H]1CC[C@@H](NC(C)=O)[C@H]2CCCC[C@@H]21
C 2.373 -3.688 -2.526
O 1.758 -3.265 -1.305
C 0.725 -2.421 -1.468
O 0.324 -2.076 -2.552
C 0.162 -1.957 -0.145
C -1.370 -2.025 -0.205
C -1.982 -1.058 0.790
C -1.705 0.386 0.374
N -1.907 1.234 1.535
C -2.518 2.446 1.473
C -2.644 3.177 2.788
O -2.935 2.924 0.432
C -0.311 0.541 -0.300
C 0.238 1.957 -0.134
C 1.630 2.118 -0.725
C 2.584 1.127 -0.073
C 2.095 -0.293 -0.316
C 0.672 -0.525 0.199
H 1.655 -4.217 -3.148
H 2.750 -2.829 -3.075
H 3.185 -4.343 -2.233
H 0.537 -2.638 0.619
H -1.700 -3.046 -0.013
H -1.696 -1.766 -1.213
H -3.058 -1.209 0.883
H -1.553 -1.242 1.782
H -2.453 0.711 -0.348
H -1.582 0.913 2.429
H -2.056 4.091 2.731
H -3.684 3.459 2.929
H -2.309 2.590 3.641
H -0.458 0.363 -1.371
H -0.466 2.667 -0.571
H 0.297 2.193 0.933
H 1.978 3.142 -0.580
H 1.604 1.938 -1.804
H 3.595 1.241 -0.467
H 2.634 1.328 1.002
H 2.769 -1.025 0.136
H 2.116 -0.468 -1.396
H 0.708 -0.457 1.293

**COC(=O)[C@@H]1CC[C@@H](NC(C)=O)[C@H]2CCCC[C@H]21, C14H23NO3**

Rotational constants (GHz): 0.819, 0.238, 0.208

41
COC(=O)[C@@H]1CC[C@@H](NC(C)=O)[C@H]2CCCC[C@H]21
C 3.907 -2.965 -1.492
O 2.928 -1.919 -1.476
C 2.599 -1.488 -0.245
O 3.097 -1.927 0.761
C 1.536 -0.420 -0.282
C 2.011 0.801 0.507
C 0.932 1.874 0.577
C -0.355 1.309 1.156
N -1.352 2.361 1.249
C -2.412 2.275 2.093
C -3.358 3.451 2.083
O -2.585 1.313 2.823
C -0.858 0.090 0.373
C -1.381 0.421 -1.025
C -1.889 -0.836 -1.727
C -0.807 -1.908 -1.795
C -0.272 -2.228 -0.403
C 0.239 -0.984 0.328
H 3.535 -3.836 -0.958
H 4.827 -2.629 -1.022
H 4.070 -3.196 -2.538
H 1.375 -0.145 -1.324
H 2.273 0.474 1.516
H 2.917 1.208 0.056
H 0.744 2.277 -0.424
H 1.273 2.704 1.198
H -0.163 0.973 2.178
H -1.273 3.162 0.650
H -4.362 3.086 1.882
H -3.360 3.899 3.075
H -3.095 4.209 1.349
H -1.695 -0.324 0.945
H -2.185 1.155 -0.946
H -0.597 0.877 -1.636
H -2.748 -1.228 -1.174
H -2.243 -0.589 -2.729
H 0.009 -1.567 -2.439
H -1.204 -2.815 -2.254
H -1.078 -2.664 0.194
H 0.516 -2.983 -0.461
H 0.484 -1.265 1.357

**COC(=O)[C@@H]1CC[C@@H](NC(C)=O)C[C@H]1/C(C)=C/n1cnc(C)c1, C17H25N3O3**

Rotational constants (GHz): 0.385, 0.133, 0.106

48
COC(=O)[C@@H]1CC[C@@H](NC(C)=O)C[C@H]1/C(C)=C/n1cnc(C)c1
C 3.620 1.103 -1.934
O 2.463 0.254 -1.960
C 1.296 0.915 -2.042
O 1.218 2.114 -2.136
C 0.111 -0.013 -1.948
C -0.942 0.354 -2.991
C -2.191 -0.507 -2.850
C -2.762 -0.417 -1.444
N -3.939 -1.259 -1.338
C -4.871 -1.067 -0.368
C -6.031 -2.031 -0.369
O -4.779 -0.166 0.449
C -1.709 -0.798 -0.407
C -0.482 0.105 -0.524
C 0.569 -0.158 0.526
C 1.086 -1.557 0.685
C 1.035 0.890 1.215
N 2.125 0.842 2.110
C 3.351 0.285 1.894
N 4.175 0.490 2.891
C 3.459 1.227 3.814
C 4.065 1.651 5.105
C 2.198 1.462 3.342
H 3.669 1.701 -2.840
H 3.580 1.762 -1.070
H 4.471 0.434 -1.868
H 0.457 -1.037 -2.105
H -0.525 0.249 -3.993
H -1.198 1.407 -2.862
H -1.941 -1.553 -3.065
H -2.945 -0.197 -3.575
H -3.086 0.606 -1.245
H -4.039 -2.035 -1.965
H -5.963 -2.784 -1.152
H -6.950 -1.464 -0.496
H -6.074 -2.522 0.600
H -2.142 -0.715 0.590
H -1.431 -1.843 -0.569
H -0.811 1.143 -0.412
H 1.718 -1.841 -0.159
H 0.258 -2.264 0.728
H 1.670 -1.663 1.595
H 0.603 1.874 1.088
H 3.578 -0.237 0.980
H 4.352 0.785 5.699
H 4.963 2.242 4.931
H 3.364 2.250 5.683
H 1.356 1.984 3.760

**COC(=O)[C@@H]1CC[C@@H](NC(C)=O)C[C@H]1/C(C)=C\n1cnc(C)c1, C17H25N3O3**

Rotational constants (GHz): 0.291, 0.209, 0.151

48
COC(=O)[C@@H]1CC[C@@H](NC(C)=O)C[C@H]1/C(C)=C\n1cnc(C)c1
C 1.028 1.221 -4.055
O 0.599 0.394 -2.968
C 1.468 -0.563 -2.609
O 2.514 -0.762 -3.176
C 0.976 -1.321 -1.399
C -0.350 -2.034 -1.682
C -0.865 -2.766 -0.446
C -0.994 -1.807 0.726
N -1.522 -2.487 1.893
C -2.069 -1.787 2.919
C -2.609 -2.602 4.067
O -2.128 -0.567 2.907
C 0.347 -1.144 1.018
C 0.812 -0.359 -0.209
C 2.059 0.439 0.064
C 3.356 -0.299 0.224
C 2.042 1.773 0.165
N 0.882 2.578 0.068
C 0.751 3.674 -0.730
N -0.436 4.222 -0.640
C -1.124 3.452 0.276
C -2.528 3.763 0.661
C -0.328 2.435 0.724
H 1.977 1.692 -3.813
H 1.145 0.627 -4.958
H 0.250 1.965 -4.177
H 1.744 -2.064 -1.175
H -0.224 -2.735 -2.507
H -1.086 -1.291 -1.996
H -0.170 -3.570 -0.177
H -1.831 -3.227 -0.661
H -1.708 -1.019 0.471
H -1.476 -3.489 1.946
H -2.139 -2.262 4.986
H -3.677 -2.413 4.150
H -2.442 -3.671 3.949
H 0.242 -0.480 1.875
H 1.079 -1.915 1.280
H 0.016 0.337 -0.480
H 4.164 0.385 0.476
H 3.286 -1.045 1.017
H 3.623 -0.818 -0.696
H 2.957 2.328 0.328
H 1.559 4.013 -1.358
H -2.888 3.053 1.403
H -2.599 4.768 1.077
H -3.182 3.720 -0.208
H -0.502 1.659 1.450

**COC(=O)[C@H]1CC[C@@H](NO)CC1, C8H15NO3**

Rotational constants (GHz): 2.025, 0.461, 0.436

27
COC(=O)[C@H]1CC[C@@H](NO)CC1
C 3.258 -1.457 2.314
O 2.142 -0.633 1.963
C 1.217 -1.246 1.200
O 1.307 -2.397 0.857
C 0.101 -0.300 0.833
C 0.626 0.805 -0.093
C -0.492 1.775 -0.457
C -1.686 1.069 -1.089
N -1.307 0.507 -2.387
O -1.183 1.604 -3.311
C -2.172 -0.073 -0.201
C -1.057 -1.043 0.180
H 3.922 -0.820 2.887
H 3.754 -1.823 1.419
H 2.932 -2.305 2.910
H -0.236 0.172 1.762
H 1.019 0.342 -1.000
H 1.443 1.337 0.392
H -0.839 2.286 0.445
H -0.126 2.542 -1.138
H -2.496 1.794 -1.226
H -2.111 -0.001 -2.743
H -0.306 1.473 -3.678
H -2.985 -0.609 -0.696
H -2.598 0.369 0.704
H -1.439 -1.808 0.856
H -0.686 -1.560 -0.705